Computed reaction enthalpies from bond strengths (isolated molecules, 298.15 K, bond dissociation enthalpies in kJ/mol, machine-learned potential, ±3 kJ/mol):

COC(=O)CNc1cccc(CO)c1 + hydrogen sulfide, S -> OCc1cccc(NCS)c1 + methyl formate, COC=O; broken C-C in COC(=O)CNc1cccc(CO)c1 355.8, S-H in hydrogen sulfide, S 380.5; formed C-S in OCc1cccc(NCS)c1 280.3, C-H in methyl formate, COC=O 415.9; ΔH 736.3 - 696.2 = 40.1 kJ/mol